# Electron affinities of radicals (calculated, gas phase, 298.15 K, from a machine-learned potential, ±0.5 kcal/mol)

| radical | anion | electron affinity (kcal/mol) |
| --- | --- | --- |
| CC(C)C1CCCC(C2CC2)[N]1 | CC(C)C1CCCC(C2CC2)[N-]1 | 25.2 |
| [CH2]C(=O)OC1CCC(SC)C1 | [CH2-]C(=O)OC1CCC(SC)C1 | 46.0 |
| COC(=O)[CH]N(C=O)CF | COC(=O)[CH-]N(C=O)CF | 46.5 |
| [S]CC=CBr | [S-]CC=CBr | 55.0 |
| COC1=N[N]C(C(C)(C)C)=C1 | COc1cc(C(C)(C)C)[n-]n1 | 57.1 |
| [CH2]C(=O)CCC(=O)ON=Cc1ccc(C#N)cc1 | [CH2-]C(=O)CCC(=O)ON=Cc1ccc(C#N)cc1 | 57.2 |
| C#Cc1ccc2cccc([O])c2c1 | C#Cc1ccc2cccc([O-])c2c1 | 57.6 |
| C=CC(O)CC(=O)[CH]Br | C=CC(O)CC(=O)[CH-]Br | 58.4 |
| CC(=O)[CH]CC(=O)ON=Cc1ccc(C#N)cc1 | CC(=O)[CH-]CC(=O)ON=Cc1ccc(C#N)cc1 | 58.5 |
| CC(=O)C[CH]C(=O)ON=Cc1ccc(C#N)cc1 | CC(=O)C[CH-]C(=O)ON=Cc1ccc(C#N)cc1 | 60.4 |
| C=CC(O)[CH]C(=O)CBr | C=CC(O)[CH-]C(=O)CBr | 62.0 |
| C=CC([O])CC(=O)CBr | C=CC([O-])CC(=O)CBr | 67.3 |
| COC(=O)[C]1CC(C(F)(F)F)OC1=O | COC(=O)[C-]1CC(C(F)(F)F)OC1=O | 67.6 |
| [C]#Cc1ccc2cccc(O)c2c1 | [C-]#Cc1ccc2cccc(O)c2c1 | 76.6 |